# Reaction thermochemistry, calculated (isolated molecules, 298.15 K, ±2 to 4 kJ/mol)

reaction	reaction enthalpy (kJ/mol)
C=CC(Br)CNC(C)=O + ClCl = C=CC(Cl)(Br)CNC(C)=O + Cl	-111.6
C=CC(Br)CNC(C)=O + ClCl = C=CC(Br)C(Cl)NC(C)=O + Cl	-121.3
C=CC(Br)CNC(C)=O + Br = CC(=O)NCC(Br)CCBr	-77.8
C=CC(Br)CNC(C)=O + N = C=CC(N)CNC(C)=O + Br	19.0
C=CC(Br)CNC(C)=O + O = CC(=O)NCC(Br)C(C)O	-72.8
C=CC(Br)CNC(C)=O + C = C=CCBr + CCNC(C)=O	27.4
C=CC(Br)CNC(C)=O + O = C=CC(Br)CN + CC(=O)O	25.1
C=CC(Br)CNC(C)=O + Br = CC(=O)NCC(Br)C(C)Br	-77.2
Cn1cnc(CO)c1B(O)OB(O)O + ClCl = OCc1ncn(CCl)c1B(O)OB(O)O + Cl	-114.2
Cn1cnc(CO)c1B(O)OB(O)O + O[N+](=O)[O-] = Cn1c([N+](=O)[O-])nc(CO)c1B(O)OB(O)O + O	-98.1
Cn1cnc(CO)c1B(O)OB(O)O = Cn1cnc(C=O)c1B(O)OB(O)O + [H][H]	97.0
Cn1cnc(CO)c1B(O)OB(O)O + ClCl = Cn1cnc(C(O)Cl)c1B(O)OB(O)O + Cl	-139.3
Cn1cnc(CO)c1B(O)OB(O)O + C = CO + Cc1ncn(C)c1B(O)OB(O)O	26.3
Cn1cnc(CO)c1B(O)OB(O)O + ClCl = Cn1c(Cl)nc(CO)c1B(O)OB(O)O + Cl	-126.6
CC(=O)Oc1cccc(O)c1C(C)=O + [H][H] = CC(=O)Oc1cccc(O)c1C(C)O	-46.3
CC(=O)Oc1cccc(O)c1C(C)=O + ClCl = CC(=O)Oc1cccc(O)c1C(=O)CCl + Cl	-101.3
CC(=O)Oc1cccc(O)c1C(C)=O + ClCl = CC(=O)Oc1c(Cl)ccc(O)c1C(C)=O + Cl	-116.2
CC(=O)Oc1cccc(O)c1C(C)=O + ClCl = CC(=O)Oc1cc(Cl)cc(O)c1C(C)=O + Cl	-120.9
CC(=O)Oc1cccc(O)c1C(C)=O + NO = CC(=O)Oc1cccc(O)c1C(C)=NO + O	-36.5
CC(=O)Oc1cccc(O)c1C(C)=O + C = CC + CC(=O)c1c(O)cccc1OC=O	45.2
CC(=O)Oc1cccc(O)c1C(C)=O + O = CC(=O)Oc1cccc(O)c1C(C)(O)O	-6.9
CC(=O)Oc1cccc(O)c1C(C)=O + O = CC(=O)O + CC(=O)c1c(O)cccc1O	-15.0
CN(C)CC(=O)Nc1cccc(C(=O)O)c1 + C = CCN(C)C + O=CNc1cccc(C(=O)O)c1	49.9
CN(C)CC(=O)Nc1cccc(C(=O)O)c1 + ClCl = CN(CCl)CC(=O)Nc1cccc(C(=O)O)c1 + Cl	-135.3
CN(C)CC(=O)Nc1cccc(C(=O)O)c1 + CO = COC(=O)c1cccc(NC(=O)CN(C)C)c1 + O	-19.3
CN(C)CC(=O)Nc1cccc(C(=O)O)c1 + O[N+](=O)[O-] = CN(C)CC(=O)Nc1ccc([N+](=O)[O-])c(C(=O)O)c1 + O	-97.4
CN(C)CC(=O)Nc1cccc(C(=O)O)c1 = CN(C)CC(=O)Nc1ccccc1 + O=C=O	-14.8
CN(C)CC(=O)Nc1cccc(C(=O)O)c1 + CN = CNC(=O)c1cccc(NC(=O)CN(C)C)c1 + O	-25.9
CN(C)CC(=O)Nc1cccc(C(=O)O)c1 + O = CN(C)CC(=O)O + Nc1cccc(C(=O)O)c1	22.4
CN(C)CC(=O)Nc1cccc(C(=O)O)c1 + ClCl = CN(C)CC(=O)Nc1cccc(C(=O)O)c1Cl + Cl	-101.6
C1CC2NNCC2CN1 + ClCl = ClC1NCCC2NNCC12 + Cl	-129.0
C1CC2NNCC2CN1 + ClCl = ClC12CCNCC1CNN2 + Cl	-148.1
Nc1ccc(CO[SiH3])cc1 + O[N+](=O)[O-] = Nc1ccc(CO[SiH3])c([N+](=O)[O-])c1 + O	-122.1
Nc1ccc(CO[SiH3])cc1 + ClCl = Nc1ccc(CO[SiH3])cc1Cl + Cl	-127.4
Nc1ccc(CO[SiH3])cc1 + ClCl = Nc1ccc(CO[SiH3])c(Cl)c1 + Cl	-124.1
Nc1ccc(CO[SiH3])cc1 + ClCl = Nc1ccc(C(Cl)O[SiH3])cc1 + Cl	-132.0
Nc1ccc(CO[SiH3])cc1 + C = CO[SiH3] + Cc1ccc(N)cc1	22.7
Nc1ccc(CO[SiH3])cc1 + O[N+](=O)[O-] = Nc1ccc(CO[SiH3])cc1[N+](=O)[O-] + O	-135.1
N#Cc1ccc(CCF)cc1 + C = CCF + Cc1ccc(C#N)cc1	6.4
N#Cc1ccc(CCF)cc1 + ClCl = N#Cc1ccc(CCF)cc1Cl + Cl	-114.7
N#Cc1ccc(CCF)cc1 + ClCl = N#Cc1ccc(CC(F)Cl)cc1 + Cl	-129.8
N#Cc1ccc(CCF)cc1 + O[N+](=O)[O-] = N#Cc1ccc(CCF)c([N+](=O)[O-])c1 + O	-109.9
N#Cc1ccc(CCF)cc1 + C = C#N + Cc1ccc(CCF)cc1	36.6
N#Cc1ccc(CCF)cc1 + ClCl = N#Cc1ccc(CCF)c(Cl)c1 + Cl	-120.8
N#Cc1ccc(CCF)cc1 + O[N+](=O)[O-] = N#Cc1ccc(CCF)cc1[N+](=O)[O-] + O	-99.5
N#Cc1ccc(CCF)cc1 + O = NC(=O)c1ccc(CCF)cc1	-73.6
C#Cc1nccc(CC(C)=O)n1 + NO = C#Cc1nccc(CC(C)=NO)n1 + O	-48.2
C#Cc1nccc(CC(C)=O)n1 + C = C#Cc1nccc(CC)n1 + CC=O	36.2
C#Cc1nccc(CC(C)=O)n1 + O[N+](=O)[O-] = C#Cc1nc(CC(C)=O)cc([N+](=O)[O-])n1 + O	-107.8
C#Cc1nccc(CC(C)=O)n1 + O = C#Cc1nccc(CC(C)(O)O)n1	-37.8
C#Cc1nccc(CC(C)=O)n1 + O[N+](=O)[O-] = C#Cc1ncc([N+](=O)[O-])c(CC(C)=O)n1 + O	-107.3
C#Cc1nccc(CC(C)=O)n1 + C#N = C#Cc1nccc(CC(C)(O)C#N)n1	-58.6
C#Cc1nccc(CC(C)=O)n1 + CO = C#Cc1nccc(CC(C)(O)OC)n1	-52.6
C#Cc1nccc(CC(C)=O)n1 + C = C#C + CC(=O)Cc1ccnc(C)n1	7.9
COCN=CCS + [H][H] = COCNCCS	-97.6
COCN=CCS + ClCl = COCN=CC(S)Cl + Cl	-111.3
COCN=CCS + ClCl = SCC=NCOCCl + Cl	-132.3
COCN=CCS + C = C=NCOC + CCS	34.3
COCN=CCS + C = CC=NCOC + CS	13.9
c1cc2c([nH]1)SCCC2 + ClCl = ClC1CCSc2[nH]ccc21 + Cl	-134.3
c1cc2c([nH]1)SCCC2 + OO = O=S1CCCc2cc[nH]c21 + O	-214.7
c1cc2c([nH]1)SCCC2 + O[N+](=O)[O-] = O=[N+]([O-])c1cc2c([nH]1)SCCC2 + O	-135.1
c1cc2c([nH]1)SCCC2 + ClCl = ClC1CSc2[nH]ccc2C1 + Cl	-130.9
c1cc2c([nH]1)SCCC2 + ClCl = Clc1cc2c([nH]1)SCCC2 + Cl	-113.3
c1cc2c([nH]1)SCCC2 + ClCl = Clc1c[nH]c2c1CCCS2 + Cl	-118.4
c1cc2c([nH]1)SCCC2 + O[N+](=O)[O-] = O=[N+]([O-])c1c[nH]c2c1CCCS2 + O	-133.5
CSc1cccc2ccc(CO)cc12 + ClCl = CSc1ccc(Cl)c2ccc(CO)cc12 + Cl	-121.3
CSc1cccc2ccc(CO)cc12 + O[N+](=O)[O-] = CSc1cc([N+](=O)[O-])cc2ccc(CO)cc12 + O	-122.6
CSc1cccc2ccc(CO)cc12 + O[N+](=O)[O-] = CSc1cccc2cc([N+](=O)[O-])c(CO)cc12 + O	-122.6
CSc1cccc2ccc(CO)cc12 = CSc1cccc2ccc(C=O)cc12 + [H][H]	57.5
CSc1cccc2ccc(CO)cc12 + ClCl = CSc1c(Cl)ccc2ccc(CO)cc12 + Cl	-116.5
CSc1cccc2ccc(CO)cc12 + C = CO + CSc1cccc2ccc(C)cc12	20.0
CSc1cccc2ccc(CO)cc12 + ClCl = CSc1cccc2ccc(C(O)Cl)cc12 + Cl	-138.0
CSc1cccc2ccc(CO)cc12 + OO = CS(=O)c1cccc2ccc(CO)cc12 + O	-212.9